**Conformers, calculated (gas phase, atoms numbered as in the SMILES, hydrogens last, from a machine-learned potential, ±0.4 kJ/mol)**

CN[C@H]1c2ncsc2C[C@H]1CCC[C@@H]1CCCc2nnccc2C1:

conformer	shape	energy above the lowest (kJ/mol)
1	C1-N2-C3-C4 69°; C9-C10-C11-C12 -61°; C10-C11-C12-C13 -171°; C11-C12-C13-C14 -58°; C12-C13-C14-C15 -57°	0.00
2	C1-N2-C3-C4 73°; C9-C10-C11-C12 -62°; C10-C11-C12-C13 -177°; C11-C12-C13-C14 178°; C12-C13-C14-C15 63°	1.00
3	C1-N2-C3-C4 74°; C9-C10-C11-C12 66°; C10-C11-C12-C13 -83°; C11-C12-C13-C14 179°; C12-C13-C14-C15 -60°	1.66
4	C1-N2-C3-C4 163°; C9-C10-C11-C12 -64°; C10-C11-C12-C13 -58°; C11-C12-C13-C14 -171°; C12-C13-C14-C15 -59°	2.50
5	C1-N2-C3-C4 71°; C9-C10-C11-C12 -174°; C10-C11-C12-C13 -180°; C11-C12-C13-C14 178°; C12-C13-C14-C15 -72°	3.26

CN[C@H]1c2ncsc2C[C@@H]1CCC[C@H]1CCCc2nnccc2C1:

conformer	shape	energy above the lowest (kJ/mol)
1	C1-N2-C3-C4 -50°; C9-C10-C11-C12 175°; C10-C11-C12-C13 -71°; C11-C12-C13-C14 171°; C12-C13-C14-C15 159°	0.00
2	C1-N2-C3-C4 165°; C9-C10-C11-C12 -60°; C10-C11-C12-C13 -179°; C11-C12-C13-C14 178°; C12-C13-C14-C15 164°	3.06
3	C1-N2-C3-C4 76°; C9-C10-C11-C12 177°; C10-C11-C12-C13 -59°; C11-C12-C13-C14 -49°; C12-C13-C14-C15 175°	3.17
4	C1-N2-C3-C4 -43°; C9-C10-C11-C12 59°; C10-C11-C12-C13 60°; C11-C12-C13-C14 176°; C12-C13-C14-C15 162°	6.01
5	C1-N2-C3-C4 -45°; C9-C10-C11-C12 174°; C10-C11-C12-C13 179°; C11-C12-C13-C14 -179°; C12-C13-C14-C15 -66°	6.32

CN[C@H]1c2ncsc2C[C@@H]1CCC[C@@H]1CCCc2nnccc2C1:

conformer	shape	energy above the lowest (kJ/mol)
1	C1-N2-C3-C4 -42°; C9-C10-C11-C12 62°; C10-C11-C12-C13 176°; C11-C12-C13-C14 173°; C12-C13-C14-C15 -168°	0.00
2	C1-N2-C3-C4 -42°; C9-C10-C11-C12 80°; C10-C11-C12-C13 -63°; C11-C12-C13-C14 -171°; C12-C13-C14-C15 -161°	6.41
3	C1-N2-C3-C4 -49°; C9-C10-C11-C12 156°; C10-C11-C12-C13 63°; C11-C12-C13-C14 177°; C12-C13-C14-C15 66°	8.81
4	C1-N2-C3-C4 176°; C9-C10-C11-C12 172°; C10-C11-C12-C13 -175°; C11-C12-C13-C14 -56°; C12-C13-C14-C15 -57°	9.00
5	C1-N2-C3-C4 76°; C9-C10-C11-C12 177°; C10-C11-C12-C13 -60°; C11-C12-C13-C14 -55°; C12-C13-C14-C15 -57°	10.54